**Vibrations, calculated (isolated molecules, harmonic)**

**CC(C)(C)NCCc1nccnn1, C9H16N4**

Frequencies (harmonic, cm-1): 13, 38, 38, 107, 156, 171, 213, 232, 269, 281, 339, 343, 346, 374, 394, 441, 448, 493, 545, 623, 651, 731, 783, 807, 827, 871, 898, 927, 944, 959, 983, 986, 1005, 1024, 1037, 1054, 1072, 1077, 1106, 1130, 1173, 1220, 1255, 1266, 1281, 1302, 1306, 1360, 1385, 1398, 1406, 1416, 1425, 1456, 1480, 1483, 1489, 1493, 1495, 1508, 1520, 1527, 1532, 1575, 1601, 2983, 3027, 3030, 3038, 3060, 3088, 3101, 3106, 3111, 3115, 3118, 3122, 3126, 3175, 3206, 3493
Zero-point energy: 658 kJ/mol
Entropy at 298.15 K (vibrations below 60 cm^-1 counted as 60): 475.9 J/(mol K)
Rotational constants (GHz): 1.506, 0.433, 0.415

**CO[C@H]1CC[C@H](S(C)(=O)=O)C[C@H]1NC(C)=O, C10H19NO4S**

Frequencies (harmonic, cm-1): 18, 37, 44, 56, 64, 85, 126, 139, 167, 181, 196, 211, 221, 251, 274, 294, 317, 333, 364, 401, 438, 463, 503, 514, 536, 548, 570, 630, 649, 687, 773, 787, 839, 883, 910, 921, 958, 968, 980, 998, 1012, 1035, 1048, 1060, 1075, 1102, 1131, 1149, 1170, 1176, 1185, 1212, 1226, 1241, 1253, 1285, 1295, 1323, 1337, 1346, 1354, 1366, 1375, 1387, 1389, 1405, 1407, 1415, 1458, 1465, 1480, 1482, 1492, 1495, 1496, 1504, 1511, 1520, 1544, 1743, 2990, 3011, 3039, 3041, 3046, 3055, 3058, 3065, 3066, 3076, 3098, 3114, 3140, 3144, 3148, 3151, 3168, 3183, 3612
Zero-point energy: 780 kJ/mol
Entropy at 298.15 K (vibrations below 60 cm^-1 counted as 60): 568.7 J/(mol K)
Rotational constants (GHz): 0.617, 0.340, 0.249

**CO[C@H]1CC[C@@H](S(C)(=O)=O)C[C@@H]1NC(C)=O, C10H19NO4S**

Frequencies (harmonic, cm-1): 47, 54, 57, 65, 81, 99, 99, 167, 183, 202, 218, 242, 251, 268, 288, 304, 329, 341, 355, 408, 450, 479, 495, 509, 516, 524, 540, 619, 640, 678, 745, 781, 826, 862, 909, 955, 959, 975, 983, 989, 1011, 1039, 1061, 1075, 1109, 1112, 1134, 1156, 1163, 1176, 1185, 1202, 1225, 1241, 1252, 1288, 1314, 1320, 1336, 1357, 1359, 1362, 1366, 1384, 1396, 1404, 1413, 1435, 1462, 1473, 1479, 1480, 1490, 1494, 1500, 1507, 1514, 1522, 1535, 1733, 2938, 3004, 3032, 3035, 3049, 3057, 3061, 3065, 3071, 3078, 3095, 3122, 3138, 3138, 3141, 3156, 3160, 3164, 3616
Zero-point energy: 782 kJ/mol
Entropy at 298.15 K (vibrations below 60 cm^-1 counted as 60): 559.6 J/(mol K)
Rotational constants (GHz): 0.598, 0.390, 0.267

**C#COc1ccc(CO)cc1, C9H8O2**

Frequencies (harmonic, cm-1): 32, 57, 114, 130, 216, 278, 337, 364, 391, 405, 420, 468, 534, 542, 603, 633, 645, 720, 764, 834, 838, 856, 956, 984, 989, 1034, 1064, 1085, 1123, 1185, 1207, 1239, 1247, 1324, 1332, 1376, 1424, 1456, 1517, 1546, 1644, 1659, 2231, 3025, 3094, 3179, 3192, 3214, 3215, 3479, 3835
Zero-point energy: 383 kJ/mol
Entropy at 298.15 K (vibrations below 60 cm^-1 counted as 60): 417.9 J/(mol K)
Rotational constants (GHz): 3.813, 0.535, 0.482

**C=CC/C=C/C(=O)CC(=O)O, C8H10O3**

Frequencies (harmonic, cm-1): 9, 40, 58, 71, 107, 137, 198, 225, 313, 332, 406, 413, 459, 493, 625, 634, 684, 773, 797, 866, 877, 900, 928, 949, 964, 966, 1012, 1023, 1039, 1113, 1143, 1222, 1254, 1280, 1290, 1322, 1331, 1360, 1391, 1422, 1453, 1475, 1476, 1676, 1698, 1734, 1836, 3022, 3056, 3058, 3095, 3144, 3154, 3163, 3183, 3240, 3445
Zero-point energy: 439 kJ/mol
Entropy at 298.15 K (vibrations below 60 cm^-1 counted as 60): 455.4 J/(mol K)
Rotational constants (GHz): 2.864, 0.406, 0.362

**CC(C)c1ccc(CN)o1, C8H13NO**

Frequencies (harmonic, cm-1): 41, 71, 105, 136, 177, 224, 241, 265, 319, 338, 383, 436, 492, 603, 656, 700, 738, 800, 846, 879, 894, 911, 934, 974, 978, 982, 1027, 1078, 1102, 1140, 1154, 1185, 1226, 1261, 1274, 1341, 1346, 1372, 1389, 1401, 1411, 1425, 1485, 1494, 1499, 1509, 1517, 1615, 1656, 1669, 3037, 3039, 3051, 3057, 3108, 3114, 3119, 3121, 3124, 3251, 3264, 3497, 3581
Zero-point energy: 527 kJ/mol
Entropy at 298.15 K (vibrations below 60 cm^-1 counted as 60): 424.4 J/(mol K)
Rotational constants (GHz): 2.273, 0.837, 0.725